One bond to hydrogen stretched or pressed, calculated positions (Å) and forces (eV/Å, ±0.009). Atoms in the order of the SMILES, hydrogens last

molecule,bond,relaxed length (Å),length (Å),"force on H, away from its neighbour (eV/Å)",energy above the relaxed shape (eV)
CO/C(CF)=N/CS(C)(=O)=O,C7–H17,1.089,1.415,-4.491,0.998
COC(CNC(C)=O)(CC(=O)O)OC,C4–H18,1.088,0.958,6.423,0.367
COC(=O)[C@H]1C=CCOO1,C1–H12,1.088,1.000,3.750,0.149

## CO/C(CF)=N/CS(C)(=O)=O

atom x y z Fx Fy Fz
C1 1.526 -1.385 2.018 -0.003 -0.038 -0.001
O2 1.767 -0.029 1.642 -0.044 0.034 -0.038
C3 0.782 0.572 0.964 0.013 0.024 0.046
C4 1.186 1.977 0.582 0.035 0.022 0.023
F5 0.266 2.880 1.091 -0.007 -0.007 -0.006
N6 -0.307 -0.033 0.716 -0.348 0.054 -0.124
C7 -1.292 0.635 -0.093 -3.223 -1.285 1.106
S8 -1.090 0.190 -1.817 -0.440 -0.186 0.045
C9 -1.269 -1.565 -1.818 0.025 0.005 0.019
O10 0.263 0.501 -2.190 0.025 0.051 0.068
O11 -2.185 0.769 -2.538 0.111 0.009 -0.004
H12 2.416 -1.697 2.552 0.002 0.001 0.002
H13 0.647 -1.450 2.654 0.004 0.003 -0.001
H14 1.371 -1.999 1.134 0.001 0.007 0.006
H15 1.207 2.075 -0.501 0.008 -0.002 -0.010
H16 2.159 2.201 1.008 -0.016 -0.002 -0.011
H17 -2.594 0.223 0.276 4.110 1.349 -1.210
H18 -1.256 1.726 -0.101 -0.262 -0.054 0.128
H19 -0.542 -1.986 -1.129 -0.018 0.006 -0.018
H20 -1.071 -1.885 -2.837 0.009 -0.005 -0.016
H21 -2.285 -1.815 -1.528 0.017 0.013 -0.004

## COC(CNC(C)=O)(CC(=O)O)OC

atom x y z Fx Fy Fz
C1 -2.959 1.096 0.122 -0.010 0.008 -0.020
O2 -1.819 0.626 0.826 0.030 -0.017 0.026
C3 -0.699 0.312 0.034 0.062 0.110 -0.087
C4 0.353 -0.101 1.070 2.625 3.891 -3.920
N5 1.512 -0.732 0.495 0.067 -0.002 -0.044
C6 2.693 -0.084 0.329 -0.026 -0.043 -0.027
C7 3.790 -0.902 -0.304 0.029 0.022 -0.025
O8 2.858 1.082 0.649 0.015 0.030 0.006
C9 -0.994 -0.795 -0.989 0.019 0.002 -0.010
C10 -1.352 -2.096 -0.336 -0.020 0.046 -0.037
O11 -0.558 -2.861 0.155 0.036 -0.017 0.040
O12 -2.673 -2.337 -0.342 -0.018 -0.013 0.004
O13 -0.303 1.380 -0.779 -0.017 0.016 -0.033
C14 0.042 2.586 -0.097 0.008 -0.032 0.015
H15 -2.685 1.849 -0.617 -0.001 -0.014 0.016
H16 -3.611 1.540 0.868 -0.004 0.000 0.001
H17 -3.487 0.276 -0.368 0.002 0.002 0.005
H18 -0.066 -0.701 1.688 -2.796 -4.058 4.120
H19 0.676 0.781 1.617 0.025 0.045 -0.080
H20 1.436 -1.708 0.265 0.016 0.030 0.012
H21 3.591 -1.971 -0.278 -0.001 -0.002 -0.004
H22 3.898 -0.588 -1.342 -0.007 -0.007 0.032
H23 4.723 -0.688 0.209 -0.006 -0.008 -0.001
H24 -0.090 -0.942 -1.575 -0.015 -0.005 0.016
H25 -1.789 -0.461 -1.649 0.001 -0.003 0.003
H26 -2.801 -3.179 0.115 -0.003 0.004 0.002
H27 1.035 2.511 0.343 -0.007 -0.005 -0.001
H28 -0.696 2.824 0.669 -0.003 0.004 0.005
H29 0.037 3.362 -0.856 -0.002 0.016 -0.015

## COC(=O)[C@H]1C=CCOO1

atom x y z Fx Fy Fz
C1 -0.126 3.136 -0.444 -3.215 -1.360 0.633
O2 -0.131 1.753 -0.818 -0.007 -0.115 0.010
C3 0.745 1.007 -0.153 -0.006 0.027 -0.012
O4 1.517 1.423 0.675 -0.028 -0.002 -0.021
C5 0.731 -0.456 -0.587 0.020 0.021 0.003
C6 0.966 -1.370 0.581 -0.029 -0.033 0.015
C7 -0.001 -2.198 0.966 0.022 0.018 -0.011
C8 -1.348 -2.121 0.319 0.019 0.023 0.001
O9 -1.503 -0.888 -0.362 -0.009 -0.014 0.011
O10 -0.410 -0.833 -1.319 0.001 -0.001 -0.009
H11 -0.883 3.604 -1.061 -0.051 -0.023 0.030
H12 0.774 3.537 -0.615 3.379 1.488 -0.658
H13 -0.368 3.240 0.610 -0.078 -0.022 0.012
H14 1.543 -0.569 -1.312 -0.003 -0.001 0.003
H15 1.929 -1.333 1.067 -0.002 0.002 -0.003
H16 0.151 -2.912 1.764 -0.002 -0.002 0.001
H17 -2.141 -2.105 1.067 -0.008 0.004 0.010
H18 -1.525 -2.956 -0.363 -0.007 -0.010 -0.013